# Calculated conformers (isolated molecules, atoms numbered as in the SMILES, hydrogens last, ±0.004 eV)

## c1cnc(SCc2conn2)nn1

conformer	shape	energy above the lowest (eV)
1	N3-C4-S5-C6 -177°; C4-S5-C6-C7 75°; S5-C6-C7-C8 -98°	0.000
2	N3-C4-S5-C6 4°; C4-S5-C6-C7 76°; S5-C6-C7-C8 -101°	0.085
3	N3-C4-S5-C6 -7°; C4-S5-C6-C7 -72°; S5-C6-C7-C8 -17°	0.100
4	N3-C4-S5-C6 180°; C4-S5-C6-C7 179°; S5-C6-C7-C8 -98°	0.116
5	N3-C4-S5-C6 1°; C4-S5-C6-C7 180°; S5-C6-C7-C8 -93°	0.153

## C=C/C=C(/NC(C)=O)C(=O)[S@](C)=O

conformer	shape	energy above the lowest (eV)
1	C1-C2-C3-C4 -180°; C3-C4-N5-C6 156°; C4-N5-C6-C7 168°; C3-C4-C9-O10 -42°; C4-C9-S11-C12 138°	0.000
2	C1-C2-C3-C4 179°; C3-C4-N5-C6 12°; C4-N5-C6-C7 -179°; C3-C4-C9-O10 -11°; C4-C9-S11-C12 108°; hydrogen bond N5-H···O13 1.78 Å	0.009
3	C1-C2-C3-C4 -180°; C3-C4-N5-C6 16°; C4-N5-C6-C7 -179°; C3-C4-C9-O10 -12°; C4-C9-S11-C12 105°; hydrogen bond N5-H···O13 1.78 Å	0.010
4	C1-C2-C3-C4 177°; C3-C4-N5-C6 -165°; C4-N5-C6-C7 -169°; C3-C4-C9-O10 48°; C4-C9-S11-C12 105°	0.036

## C=C/C=C(\NC(C)=O)C(=O)[S@](C)=O

conformer	shape	energy above the lowest (eV)
1	C1-C2-C3-C4 -180°; C3-C4-N5-C6 -57°; C4-N5-C6-C7 -170°; C3-C4-C9-O10 5°; C4-C9-S11-C12 151°; hydrogen bond N5-H···O13 1.94 Å	0.000
2	C1-C2-C3-C4 179°; C3-C4-N5-C6 56°; C4-N5-C6-C7 169°; C3-C4-C9-O10 -12°; C4-C9-S11-C12 97°; hydrogen bond N5-H···O13 1.86 Å	0.003
3	C1-C2-C3-C4 175°; C3-C4-N5-C6 -67°; C4-N5-C6-C7 9°; C3-C4-C9-O10 -167°; C4-C9-S11-C12 132°	0.117
4	C1-C2-C3-C4 175°; C3-C4-N5-C6 -64°; C4-N5-C6-C7 -1°; C3-C4-C9-O10 16°; C4-C9-S11-C12 152°; hydrogen bond N5-H···O13 2.09 Å	0.136
5	C1-C2-C3-C4 -46°; C3-C4-N5-C6 -163°; C4-N5-C6-C7 -175°; C3-C4-C9-O10 45°; C4-C9-S11-C12 106°	0.137

## CO[C@](O)(Cc1cccs1)OC(F)(F)F

conformer	shape	energy above the lowest (eV)
1	C1-O2-C3-O4 -55°; O2-C3-O4-H19 -164°; O2-C3-C5-C6 175°; C3-C5-C6-C7 -86°; O2-C3-O11-C12 -120°	0.000
2	C1-O2-C3-O4 -51°; O2-C3-O4-H19 -84°; O2-C3-C5-C6 71°; C3-C5-C6-C7 -82°; O2-C3-O11-C12 -154°	0.027
3	C1-O2-C3-O4 -52°; O2-C3-O4-H19 -74°; O2-C3-C5-C6 69°; C3-C5-C6-C7 -80°; O2-C3-O11-C12 71°	0.072
4	C1-O2-C3-O4 55°; O2-C3-O4-H19 56°; O2-C3-C5-C6 -52°; C3-C5-C6-C7 -85°; O2-C3-O11-C12 -43°	0.087
5	C1-O2-C3-O4 -177°; O2-C3-O4-H19 31°; O2-C3-C5-C6 177°; C3-C5-C6-C7 -76°; O2-C3-O11-C12 -87°	0.087